**Bond dissociation enthalpies (calculated, gas phase, 298.15 K, machine-learned potential, ±2 kJ/mol)**

CN(C)c1cccc2ncccc12

bond: radicals formed | bond dissociation enthalpy (kJ/mol)
C-N: methyl radical ([CH3]) + C[N]c1cccc2ncccc12 | 275
C-N: C[N]C + [c]1cccc2ncccc12 | 392
C-H: [CH2]N(C)c1cccc2ncccc12 + hydrogen atom ([H]) | 385
C-H: CN(C)c1[c]ccc2ncccc12 + hydrogen atom ([H]) | 471
C-H: CN(C)c1c[c]cc2ncccc12 + hydrogen atom ([H]) | 469
C-H: CN(C)c1cc[c]c2ncccc12 + hydrogen atom ([H]) | 483
C-H: CN(C)c1cccc2n[c]ccc12 + hydrogen atom ([H]) | 443
C-H: CN(C)c1cccc2nc[c]cc12 + hydrogen atom ([H]) | 473
C-H: CN(C)c1cccc2ncc[c]c12 + hydrogen atom ([H]) | 467

CN(C)c1ccnc(NO)n1

C-N: methyl radical ([CH3]) + C[N]c1ccnc(NO)n1 | 330
C-N: C[N]C + ONc1n[c]ccn1 | 419
C-N: CN(C)c1ccn[c]n1 + [NH]O | 369
N-O: CN(C)c1ccnc([NH])n1 + hydroxyl radical ([OH]) | 254
C-H: [CH2]N(C)c1ccnc(NO)n1 + hydrogen atom ([H]) | 383
C-H: CN(C)c1[c]cnc(NO)n1 + hydrogen atom ([H]) | 477
C-H: CN(C)c1c[c]nc(NO)n1 + hydrogen atom ([H]) | 452
N-H: CN(C)c1ccnc([N]O)n1 + hydrogen atom ([H]) | 334
O-H: CN(C)c1ccnc(N[O])n1 + hydrogen atom ([H]) | 316

CN(C)c1ccnnc1

C-N: methyl radical ([CH3]) + C[N]c1ccnnc1 | 313
C-N: C[N]C + [c]1ccnnc1 | 404
C-H: [CH2]N(C)c1ccnnc1 + hydrogen atom ([H]) | 380
C-H: CN(C)c1[c]cnnc1 + hydrogen atom ([H]) | 462
C-H: CN(C)c1c[c]nnc1 + hydrogen atom ([H]) | 454
C-H: CN(C)c1[c]nncc1 + hydrogen atom ([H]) | 440

CN(C)c1ccnnc1C=NC1CCCc2cscc21

C-N: methyl radical ([CH3]) + C[N]c1ccnnc1C=NC1CCCc2cscc21 | 315
C-N: C[N]C + [c]1ccnnc1C=NC1CCCc2cscc21 | 392
C-C: CN(C)c1[c]nncc1 + [CH]=NC1CCCc2cscc21 | 400
C-N: CN(C)c1ccnnc1C=[N] + [CH]1CCCc2cscc21 | 266
C-H: [CH2]N(C)c1ccnnc1C=NC1CCCc2cscc21 + hydrogen atom ([H]) | 376
C-H: CN(C)c1[c]cnnc1C=NC1CCCc2cscc21 + hydrogen atom ([H]) | 465
C-H: CN(C)c1c[c]nnc1C=NC1CCCc2cscc21 + hydrogen atom ([H]) | 456
C-H: CN(C)c1ccnnc1[C]=NC1CCCc2cscc21 + hydrogen atom ([H]) | 400
C-H: CN(C)c1ccnnc1C=N[C]1CCCc2cscc21 + hydrogen atom ([H]) | 319
C-H: CN(C)c1ccnnc1C=NC1[CH]CCc2cscc21 + hydrogen atom ([H]) | 419
C-H: CN(C)c1ccnnc1C=NC1C[CH]Cc2cscc21 + hydrogen atom ([H]) | 413
C-H: CN(C)c1ccnnc1C=NC1CC[CH]c2cscc21 + hydrogen atom ([H]) | 359
C-H: CN(C)c1ccnnc1C=NC1CCCc2[c]scc21 + hydrogen atom ([H]) | 491
C-H: CN(C)c1ccnnc1C=NC1CCCc2cs[c]c21 + hydrogen atom ([H]) | 494

CN(C)c1cn[nH]c1

C-N: methyl radical ([CH3]) + C[N]c1cn[nH]c1 | 286
C-N: C[N]C + [c]1cn[nH]c1 | 416
C-H: [CH2]N(C)c1cn[nH]c1 + hydrogen atom ([H]) | 383
C-H: CN(C)c1[c]n[nH]c1 + hydrogen atom ([H]) | 489
N-H: CN(C)C1=C[N]N=C1 + hydrogen atom ([H]) | 377
C-H: CN(C)c1[c][nH]nc1 + hydrogen atom ([H]) | 469

CN(C)c1cn[nH]n1

C-N: methyl radical ([CH3]) + C[N]c1cn[nH]n1 | 301
C-N: C[N]C + [c]1cn[nH]n1 | 432
C-H: [CH2]N(C)c1cn[nH]n1 + hydrogen atom ([H]) | 384
C-H: CN(C)c1[c]n[nH]n1 + hydrogen atom ([H]) | 499
N-H: CN(C)C1=N[N]N=C1 + hydrogen atom ([H]) | 380

CN(C)c1cnc(CSc2cccc(S(C)(=O)=O)c2)cn1

C-N: methyl radical ([CH3]) + C[N]c1cnc(CSc2cccc(S(C)(=O)=O)c2)cn1 | 318
C-N: C[N]C + CS(=O)(=O)c1cccc(SCc2cn[c]cn2)c1 | 419
C-C: CN(C)c1cn[c]cn1 + [CH2]Sc1cccc(S(C)(=O)=O)c1 | 412
C-S: [CH2]c1cnc(N(C)C)cn1 + CS(=O)(=O)c1cccc([S])c1 | 254
C-S: CN(C)c1cnc(C[S])cn1 + CS(=O)(=O)c1c[c]ccc1 | 387
C-S: CN(C)c1cnc(CSc2c[c]ccc2)cn1 + C[S](=O)=O | 362
C-S: CN(C)c1cnc(CSc2cccc([S](=O)=O)c2)cn1 + methyl radical ([CH3]) | 302
C-H: [CH2]N(C)c1cnc(CSc2cccc(S(C)(=O)=O)c2)cn1 + hydrogen atom ([H]) | 385
C-H: CN(C)c1[c]nc(CSc2cccc(S(C)(=O)=O)c2)cn1 + hydrogen atom ([H]) | 434
C-H: CN(C)c1cnc([CH]Sc2cccc(S(C)(=O)=O)c2)cn1 + hydrogen atom ([H]) | 366
C-H: CN(C)c1cnc(CSc2[c]ccc(S(C)(=O)=O)c2)cn1 + hydrogen atom ([H]) | 475
C-H: CN(C)c1cnc(CSc2c[c]cc(S(C)(=O)=O)c2)cn1 + hydrogen atom ([H]) | 472
C-H: CN(C)c1cnc(CSc2cc[c]c(S(C)(=O)=O)c2)cn1 + hydrogen atom ([H]) | 479
C-H: [CH2]S(=O)(=O)c1cccc(SCc2cnc(N(C)C)cn2)c1 + hydrogen atom ([H]) | 436
C-H: CN(C)c1cnc(CSc2[c]c(S(C)(=O)=O)ccc2)cn1 + hydrogen atom ([H]) | 482
C-H: CN(C)c1cnc(CSc2cccc(S(C)(=O)=O)c2)[c]n1 + hydrogen atom ([H]) | 443

CN(C)c1cnc(NC(=O)NC2CCCCNC2)s1

C-N: methyl radical ([CH3]) + C[N]c1cnc(NC(=O)NC2CCCCNC2)s1 | 252
C-N: C[N]C + O=C(Nc1nc[c]s1)NC1CCCCNC1 | 414
C-N: CN(C)c1cn[c]s1 + [NH]C(=O)NC1CCCCNC1 | 453
C-N: CN(C)c1cnc([NH])s1 + O=[C]NC1CCCCNC1 | 307
C-N: CN(C)c1cnc(N[C]=O)s1 + [NH]C1CCCCNC1 | 411
C-N: CN(C)c1cnc(NC([NH])=O)s1 + [CH]1CCCCNC1 | 355
C-H: [CH2]N(C)c1cnc(NC(=O)NC2CCCCNC2)s1 + hydrogen atom ([H]) | 383
C-H: CN(C)c1[c]nc(NC(=O)NC2CCCCNC2)s1 + hydrogen atom ([H]) | 481
N-H: CN(C)c1cnc([N]C(=O)NC2CCCCNC2)s1 + hydrogen atom ([H]) | 335
N-H: CN(C)c1cnc(NC(=O)[N]C2CCCCNC2)s1 + hydrogen atom ([H]) | 426
C-H: CN(C)c1cnc(NC(=O)N[C]2CCCCNC2)s1 + hydrogen atom ([H]) | 388
C-H: CN(C)c1cnc(NC(=O)NC2[CH]CCCNC2)s1 + hydrogen atom ([H]) | 411
C-H: CN(C)c1cnc(NC(=O)NC2C[CH]CCNC2)s1 + hydrogen atom ([H]) | 406
C-H: CN(C)c1cnc(NC(=O)NC2CC[CH]CNC2)s1 + hydrogen atom ([H]) | 406
C-H: CN(C)c1cnc(NC(=O)NC2CCC[CH]NC2)s1 + hydrogen atom ([H]) | 380
N-H: CN(C)c1cnc(NC(=O)NC2CCCC[N]C2)s1 + hydrogen atom ([H]) | 396
C-H: CN(C)c1cnc(NC(=O)NC2[CH]NCCCC2)s1 + hydrogen atom ([H]) | 388